Calculated tautomeric equilibria (gas phase, 298.15 K, machine-learned potential, ±1.7 kJ/mol)

tautomer A: tautomer B, ΔH (A to B) (kJ/mol), ΔG (A to B) (kJ/mol), B at equilibrium (%)
NC(=O)c1cc(N)on1: N=C1CC(C(N)=O)=NO1, 40.0, 40.0, <1
NC(=O)c1cc(N)on1: N=C(O)c1cc(N)on1, 52.7, 55.6, <1
NC(=O)c1cc(N)on1: N=c1cc(C(N)=O)[nH]o1, 81.3, 82.5, <1
NC(=O)c1cc(N)on1: N=C1CC(C(=N)O)=NO1, 90.7, 93.6, <1
c1nncc2c1CN2: C1=NNC=C2CN=C12, 30.1, 28.9, <1
COC(=O)CC#CC[N+](=O)[O-]: COC(O)=CC#CC[N+](=O)[O-], 65.2, 69.2, <1
COC(=O)CC#CC[N+](=O)[O-]: COC(=O)CC#CC=[N+]([O-])O, 31.4, 32.1, <1
COC(=O)CC#CC[N+](=O)[O-]: COC(O)=CC#CC=[N+]([O-])O, 98.1, 100.3, <1